Computed effects of one substituent (gas phase, 298.15 K, ±1.8 kJ/mol)

Bond dissociation enthalpy

substituent	molecule	product	bond dissociation enthalpy (kJ/mol)
2-thienyl	CCc1cccs1	[CH3] + [CH2]c1cccs1	313.5
propynyl	CC#CCC	[CH2]C#CC + [CH3]	327.4
methylthio	CCSC	[CH3] + [CH2]SC	342.5
dihydroxyboryl	CCB(O)O	[CH3] + [CH2]B(O)O	352.8
acetyl	CCC(C)=O	[CH3] + [CH2]C(C)=O	353.8
allyl	C=CCCC	[CH2]CC=C + [CH3]	375.2
bromo	CCBr	[CH3] + [CH2]Br	377.6
fluoromethyl	CCCF	[CH3] + [CH2]CF	379.6

Deprotonation enthalpy

substituent	molecule	product	deprotonation enthalpy (kJ/mol)
cyano	N#CC(N)C(=O)NCBr	N#CC(N)C(=O)[N-]CBr	1388.0
methylsulfonyl	CS(=O)(=O)C(N)C(=O)NCBr	CS(=O)(=O)C(N)C(=O)[N-]CBr	1400.4
chloro	NC(Cl)C(=O)NCBr	NC(Cl)C(=O)[N-]CBr	1403.6
trifluoromethyl	NC(C(=O)NCBr)C(F)(F)F	NC(C(=O)[N-]CBr)C(F)(F)F	1406.4
hydroxymethyl	NC(CO)C(=O)NCBr	NC(CO)C(=O)[N-]CBr	1415.1
methoxycarbonyl	COC(=O)C(N)C(=O)NCBr	COC(=O)C(N)C(=O)[N-]CBr	1423.6
fluoro	NC(F)C(=O)NCBr	NC(F)C(=O)[N-]CBr	1424.8
cyclobutyl	NC(C(=O)NCBr)C1CCC1	NC(C(=O)[N-]CBr)C1CCC1	1455.4

Proton affinity

substituent	molecule	product	proton affinity (kJ/mol)
cyano	CC(N)CC#N	CC([NH3+])CC#N	884.0
mercapto	CC(N)CS	CC([NH3+])CS	919.9
methyl	CCC(C)N	CCC(C)[NH3+]	928.5
ethyl	CCCC(C)N	CCCC(C)[NH3+]	931.8
formyl	CC(N)CC=O	CC([NH3+])CC=O	933.9
methylthio	CSCC(C)N	CSCC(C)[NH3+]	937.2
acetyl	CC(=O)CC(C)N	CC(=O)CC(C)[NH3+]	951.5
hydroxymethyl	CC(N)CCO	CC([NH3+])CCO	958.5